## Calculated bonds broken and formed (gas phase, 298.15 K, bond dissociation enthalpies in kcal/mol, ±0.5 kcal/mol)

CC12CCSC1CCO2 + C -> CC + C1CC2SCCC2O1: ΔH 7.5 kcal/mol
  broken: C-C in CC12CCSC1CCO2 88.4, C-H in C 104.7
  formed: C-C in CC 90.0, C-H in C1CC2SCCC2O1 95.6

CC12NCC1CCS2 + Cl -> CCl + C1CC2CNC2S1: ΔH 11.9 kcal/mol
  broken: C-C in CC12NCC1CCS2 89.1, Cl-H in Cl 103.0
  formed: C-Cl in CCl 83.6, C-H in C1CC2CNC2S1 96.6